Proton affinities (calculated, gas phase, 298.15 K, from a machine-learned potential, ±3 kJ/mol):

COC(=O)c1ccc2nc[nH]c2c1

ion formed	atom	proton affinity (kJ/mol)
COC(=O)c1ccc2[nH+]c[nH]c2c1	N	942
COC(=[OH+])c1ccc2nc[nH]c2c1	O	864

COC(=O)c1nc2ccc(C(C)(C)C)cc2[nH]1

ion formed	atom	proton affinity (kJ/mol)
COC(=O)c1[nH]c2cc(C(C)(C)C)ccc2[nH+]1	N	964
COC(=[OH+])c1nc2ccc(C(C)(C)C)cc2[nH]1	O	878
C[OH+]C(=O)c1nc2ccc(C(C)(C)C)cc2[nH]1	O	807

COC(=O)c1nc2ccc(C(C)=O)cc2[nH]1

ion formed	atom	proton affinity (kJ/mol)
COC(=O)c1[nH]c2cc(C(C)=O)ccc2[nH+]1	N	938
COC(=O)c1nc2ccc(C(C)=[OH+])cc2[nH]1	O	877
COC(=[OH+])c1nc2ccc(C(C)=O)cc2[nH]1	O	853
C[OH+]C(=O)c1nc2ccc(C(C)=O)cc2[nH]1	O	783

COC(=O)c1nc2ccc(C(C)C)cc2[nH]1

ion formed	atom	proton affinity (kJ/mol)
COC(=O)c1[nH]c2cc(C(C)C)ccc2[nH+]1	N	961
COC(=[OH+])c1nc2ccc(C(C)C)cc2[nH]1	O	877
C[OH+]C(=O)c1nc2ccc(C(C)C)cc2[nH]1	O	806